Calculated geometry of NN1CC[C@@H](S)C1, C4H10N2S (gas phase, Å, at the energy minimum)

17
C4H10N2S
C 0.599 -1.071 -0.936
H -0.982 -0.104 -2.131
N 0.553 1.273 1.832
H -1.709 1.094 0.210
H 1.835 -0.915 0.890
C -0.796 -0.413 -1.105
H 1.899 0.502 -0.174
H -0.205 1.458 2.476
C 1.250 -0.298 0.214
H -1.821 -1.716 0.560
N 0.111 0.283 0.917
H 0.748 2.142 1.332
H 0.487 -2.125 -0.696
H 1.186 -0.998 -1.850
C -0.735 0.782 -0.160
S -2.174 -1.531 -0.718
H -0.248 1.637 -0.662

Rotational constants (GHz): 4.095, 1.474, 1.262